Computed conformers (gas phase, atoms numbered as in the SMILES, hydrogens last, machine-learned potential, ±0.1 kcal/mol):

OCOC1CCCC1:

conformer: shape, ΔE (kcal/mol)
1: H9-O1-C2-O3 -62°; O1-C2-O3-C4 -70°; C2-O3-C4-C5 166°, 0.00
2: H9-O1-C2-O3 61°; O1-C2-O3-C4 72°; C2-O3-C4-C5 -164°, 0.03
3: H9-O1-C2-O3 65°; O1-C2-O3-C4 70°; C2-O3-C4-C5 -96°, 0.78
4: H9-O1-C2-O3 -82°; O1-C2-O3-C4 77°; C2-O3-C4-C5 -167°, 2.30
5: H9-O1-C2-O3 85°; O1-C2-O3-C4 -74°; C2-O3-C4-C5 168°, 2.37

CSC[C@H](CN)CC(=O)O:

1: C1-S2-C3-C4 -179°; S2-C3-C4-C5 -59°; C3-C4-C5-N6 -165°; C4-C5-N6-H19 -59°; C3-C4-C7-C8 69°; hydrogen bond O10-H···N6 1.85 Å, 0.00
2: C1-S2-C3-C4 -177°; S2-C3-C4-C5 -167°; C3-C4-C5-N6 -172°; C4-C5-N6-H19 -62°; C3-C4-C7-C8 -157°, 0.37
3: C1-S2-C3-C4 -100°; S2-C3-C4-C5 63°; C3-C4-C5-N6 62°; C4-C5-N6-H19 68°; C3-C4-C7-C8 -163°, 0.50
4: C1-S2-C3-C4 70°; S2-C3-C4-C5 176°; C3-C4-C5-N6 60°; C4-C5-N6-H19 -78°; C3-C4-C7-C8 -86°, 0.58
5: C1-S2-C3-C4 -72°; S2-C3-C4-C5 -70°; C3-C4-C5-N6 176°; C4-C5-N6-H19 88°; C3-C4-C7-C8 -68°, 0.72

Nc1ccc([C@H]2C[C@H]2c2ccco2)cc1:

1: H16-N1-C2-C3 -155°; C4-C5-C6-C7 44°; C7-C8-C9-C10 -14°, 0.00
2: H16-N1-C2-C3 28°; C4-C5-C6-C7 -134°; C7-C8-C9-C10 -168°, 0.40
3: H16-N1-C2-C3 -156°; C4-C5-C6-C7 -136°; C7-C8-C9-C10 -165°, 0.43
4: H16-N1-C2-C3 -156°; C4-C5-C6-C7 161°; C7-C8-C9-C10 132°, 1.01

Nc1ccc([C@H]2C[C@@H]2c2ccco2)cc1:

1: H16-N1-C2-C3 155°; C4-C5-C6-C7 38°; C7-C8-C9-C10 148°, 0.00
2: H16-N1-C2-C3 155°; C4-C5-C6-C7 149°; C7-C8-C9-C10 14°, 0.09
3: H16-N1-C2-C3 155°; C4-C5-C6-C7 50°; C7-C8-C9-C10 14°, 0.44
4: H16-N1-C2-C3 -28°; C4-C5-C6-C7 -122°; C7-C8-C9-C10 -91°, 0.76

CC(=O)O[C@H](Cl)CO:

1: C1-C2-O4-C5 177°; C2-O4-C5-Cl6 -84°; O4-C5-C7-O8 -63°; C5-C7-O8-H15 66°, 0.00
2: C1-C2-O4-C5 176°; C2-O4-C5-Cl6 -84°; O4-C5-C7-O8 -179°; C5-C7-O8-H15 -61°, 0.02
3: C1-C2-O4-C5 179°; C2-O4-C5-Cl6 -89°; O4-C5-C7-O8 -68°; C5-C7-O8-H15 177°, 1.85
4: C1-C2-O4-C5 179°; C2-O4-C5-Cl6 -155°; O4-C5-C7-O8 57°; C5-C7-O8-H15 58°, 1.95
5: C1-C2-O4-C5 -176°; C2-O4-C5-Cl6 68°; O4-C5-C7-O8 -163°; C5-C7-O8-H15 -71°, 3.12

15
CC(=O)O[C@H](Cl)CO conformer 1, 0.00 kcal/mol
C 1.9267 -1.6043 -0.4488
C 1.1381 -0.7539 0.4951
O 1.4269 -0.4842 1.6248
O -0.0046 -0.3060 -0.1103
C -0.8696 0.4591 0.6961
Cl -1.9220 -0.6128 1.6553
C -1.7223 1.2943 -0.2316
O -0.9251 2.1974 -0.9629
H 1.3479 -2.4913 -0.6984
H 2.1150 -1.0603 -1.3716
H 2.8612 -1.8884 0.0203
H -0.2978 1.0552 1.3991
H -2.4152 1.8835 0.3627
H -2.2940 0.6283 -0.8816
H -0.3651 1.6835 -1.5483

15
CC(=O)O[C@H](Cl)CO conformer 2, 0.02 kcal/mol
C 2.4684 -0.8275 -0.8411
C 1.1062 -1.0759 -0.2785
O 0.6532 -2.1295 0.0636
O 0.4045 0.0974 -0.2037
C -0.9217 -0.0086 0.2341
Cl -1.9865 -0.4412 -1.1448
C -1.3306 1.3444 0.7741
O -2.6481 1.3365 1.2592
H 3.0501 -1.7402 -0.7917
H 2.3696 -0.5039 -1.8754
H 2.9590 -0.0293 -0.2895
H -1.0376 -0.8094 0.9566
H -0.6822 1.5767 1.6171
H -1.1762 2.0946 -0.0051
H -3.2281 1.1158 0.5252

15
CC(=O)O[C@H](Cl)CO conformer 3, 1.85 kcal/mol
C 0.0110 -0.8835 2.4783
C -0.1416 -1.1281 1.0109
O -0.5907 -2.1119 0.4952
O 0.3159 -0.0536 0.3045
C 0.2466 -0.1624 -1.0909
Cl 1.7474 -0.9010 -1.7170
C 0.1106 1.2221 -1.6712
O -1.1634 1.6974 -1.2834
H 1.0706 -0.8302 2.7217
H -0.4396 0.0700 2.7432
H -0.4554 -1.6930 3.0273
H -0.5697 -0.8161 -1.3796
H 0.9181 1.8469 -1.2834
H 0.2033 1.1478 -2.7557
H -1.2633 2.5957 -1.6001

15
CC(=O)O[C@H](Cl)CO conformer 4, 1.95 kcal/mol
C -2.0647 1.4755 -0.4409
C -0.7155 0.8892 -0.7106
O 0.1721 1.4030 -1.3384
O -0.6080 -0.3383 -0.1431
C 0.6316 -0.9870 -0.3579
Cl 0.3055 -2.7291 -0.2188
C 1.6741 -0.5746 0.6623
O 1.2793 -0.8189 1.9869
H -2.8281 0.8519 -0.9016
H -2.2498 1.4888 0.6306
H -2.1066 2.4793 -0.8466
H 0.9842 -0.7982 -1.3675
H 1.8239 0.4988 0.5653
H 2.6091 -1.0820 0.4096
H 1.0930 -1.7582 2.0707

CC(=O)N(C(N)=O)c1nc(/C=N/c2nnsn2)n(C)n1:

1: C1-C2-N4-C5 179°; C2-N4-C5-N6 3°; N4-C5-N6-H24 -178°; C2-N4-C8-N9 88°; N9-C10-C11-N12 179°; hydrogen bond N6-H···O3 1.86 Å, 0.00
2: C1-C2-N4-C5 -3°; C2-N4-C5-N6 -164°; N4-C5-N6-H24 28°; C2-N4-C8-N9 104°; N9-C10-C11-N12 179°; hydrogen bond N6-H···N9 2.24 Å, 3.95
3: C1-C2-N4-C5 3°; C2-N4-C5-N6 162°; N4-C5-N6-H24 -28°; C2-N4-C8-N9 -105°; N9-C10-C11-N12 -179°; hydrogen bond N6-H···N9 2.22 Å, 3.96
4: C1-C2-N4-C5 1°; C2-N4-C5-N6 169°; N4-C5-N6-H24 -28°; C2-N4-C8-N9 78°; N9-C10-C11-N12 177°, 4.57